Relaxed molecules, calculated positions (Å). Atoms in the order of the SMILES, hydrogens last

**CCCC(=O)F**

Angles: C1–C2–C3 111°, C2–C3–C4 113°, C3–C4–O5 129°, C3–C4–F6 111°, O5–C4–F6 120°

13
CCCC(=O)F
C -0.118 1.672 -0.663
C -0.603 0.298 -0.229
C 0.536 -0.548 0.313
C 0.097 -1.908 0.749
O -0.983 -2.387 0.727
F 1.147 -2.621 1.222
H 0.644 1.594 -1.438
H 0.316 2.217 0.176
H -0.937 2.269 -1.060
H -1.067 -0.223 -1.067
H -1.374 0.393 0.536
H 1.322 -0.686 -0.433
H 1.019 -0.071 1.168

**C=C[C@H](S/C=C/O)[N+](=O)[O-]**

Angles: C1–C2–C3 122°, C2–C3–S4 109°, C2–C3–N8 110°, S4–C3–N8 109°, C3–S4–C5 101°, S4–C5–C6 119°, C5–C6–O7 126°, C3–N8–O9 118°, C3–N8–O10 116°, O9–N8–O10 126°

17
C=C[C@H](S/C=C/O)[N+](=O)[O-]
C -1.999 -1.207 -2.353
C -0.855 -0.657 -1.956
C -0.535 -0.450 -0.516
S -0.414 1.329 -0.180
C 0.181 1.312 1.464
C 1.474 1.576 1.694
O 2.064 1.650 2.902
N 0.787 -1.100 -0.174
O 1.751 -0.832 -0.867
O 0.792 -1.832 0.802
H -2.223 -1.328 -3.403
H -2.740 -1.543 -1.642
H -0.108 -0.316 -2.661
H -1.253 -0.925 0.146
H -0.511 1.115 2.274
H 2.168 1.767 0.887
H 1.422 1.442 3.586

**Nc1ccc([C@H]2[C@H]3CCC[C@H]32)cc1**

Angles: N1–C2–C3 121°, N1–C2–C13 121°, C3–C2–C13 119°, C2–C3–C4 120°, C3–C4–C5 121°, C4–C5–C6 121°, C4–C5–C12 118°, C6–C5–C12 121°, C5–C6–C7 124°, C5–C6–C11 124°, C7–C6–C11 60°, C6–C7–C8 119°, C6–C7–C11 60°, C8–C7–C11 108°, C7–C8–C9 106°, C8–C9–C10 106°, C9–C10–C11 106°, C6–C11–C7 60°, C6–C11–C10 119°, C7–C11–C10 108°, C5–C12–C13 121°, C2–C13–C12 120°

28
Nc1ccc([C@H]2[C@H]3CCC[C@H]32)cc1
N 0.947 3.504 -2.292
C 0.322 2.484 -1.564
C -0.142 1.335 -2.206
C -0.703 0.298 -1.474
C -0.815 0.368 -0.086
C -1.448 -0.734 0.689
C -1.024 -2.180 0.600
C 0.337 -2.513 0.024
C 1.334 -1.597 0.752
C 0.679 -1.259 2.102
C -0.813 -1.404 1.882
C -0.356 1.523 0.546
C 0.209 2.566 -0.176
H 0.892 4.409 -1.854
H 0.652 3.554 -3.253
H -0.057 1.255 -3.283
H -1.060 -0.584 -1.989
H -2.522 -0.621 0.797
H -1.807 -2.922 0.529
H 0.552 -3.560 0.240
H 0.389 -2.386 -1.059
H 1.492 -0.687 0.177
H 2.305 -2.073 0.879
H 0.983 -1.980 2.864
H 0.969 -0.269 2.455
H -1.443 -1.584 2.742
H -0.438 1.605 1.622
H 0.567 3.450 0.338

**CO/N=C\C=C\Cl**

Angles: C1–O2–N3 108°, O2–N3–C4 112°, N3–C4–C5 127°, C4–C5–C6 120°, C5–C6–Cl7 123°

13
CO/N=C\C=C\Cl
C -0.344 2.396 -1.164
O -0.323 1.213 -0.379
N 0.523 0.300 -0.998
C 0.602 -0.800 -0.340
C -0.079 -1.120 0.901
C 0.101 -2.313 1.471
Cl -0.667 -2.769 2.937
H -0.714 2.184 -2.165
H 0.652 2.831 -1.225
H -1.018 3.076 -0.651
H 1.253 -1.537 -0.794
H -0.727 -0.382 1.347
H 0.741 -3.079 1.058

**C=C(C)/C(O)=C\C(=O)CNC(C)=O**

Angles: C1–C2–C3 124°, C1–C2–C4 118°, C3–C2–C4 118°, C2–C4–O5 115°, C2–C4–C6 127°, O5–C4–C6 118°, C4–C6–C7 124°, C6–C7–O8 125°, C6–C7–C9 115°, O8–C7–C9 120°, C7–C9–N10 109°, C9–N10–C11 121°, N10–C11–C12 116°, N10–C11–O13 122°, C12–C11–O13 122°

26
C=C(C)/C(O)=C\C(=O)CNC(C)=O
C -2.817 2.621 -0.083
C -1.783 2.167 -0.800
C -1.928 1.444 -2.104
C -0.407 2.482 -0.337
O -0.090 3.798 -0.342
C 0.542 1.611 0.063
C 0.320 0.180 0.214
O -0.745 -0.386 0.014
C 1.531 -0.610 0.663
N 1.177 -1.992 0.797
C 2.109 -2.937 1.060
C 1.600 -4.355 1.140
O 3.284 -2.655 1.233
H -3.833 2.448 -0.409
H -2.669 3.138 0.855
H -2.980 1.300 -2.341
H -1.444 0.473 -2.052
H -1.463 2.013 -2.909
H -0.861 4.287 -0.646
H 1.511 2.009 0.330
H 1.899 -0.196 1.607
H 2.340 -0.480 -0.061
H 0.217 -2.225 0.602
H 0.552 -4.443 0.864
H 2.204 -4.978 0.485
H 1.732 -4.713 2.157

**C=C/C=C(\S)C(=O)C(=C)C**

Angles: C1–C2–C3 122°, C2–C3–C4 125°, C3–C4–S5 122°, C3–C4–C6 122°, S5–C4–C6 116°, C4–C6–O7 120°, C4–C6–C8 121°, O7–C6–C8 119°, C6–C8–C9 121°, C6–C8–C10 115°, C9–C8–C10 123°

20
C=C/C=C(\S)C(=O)C(=C)C
C -2.401 -2.555 0.946
C -1.108 -2.238 1.106
C -0.509 -1.081 0.478
C 0.780 -0.698 0.632
S 1.903 -1.594 1.639
C 1.354 0.452 -0.124
O 2.559 0.538 -0.300
C 0.467 1.522 -0.675
C -0.549 2.005 0.048
C 0.904 2.112 -1.981
H -2.830 -3.423 1.423
H -3.054 -1.947 0.334
H -0.478 -2.864 1.725
H -1.140 -0.490 -0.171
H 2.970 -0.946 1.151
H -1.120 2.853 -0.304
H -0.811 1.589 1.010
H 0.895 1.357 -2.766
H 1.925 2.480 -1.902
H 0.247 2.928 -2.271

**COc1ccc(CC(=O)/C=C\O)cc1**

Angles: C1–O2–C3 117°, O2–C3–C4 116°, O2–C3–C14 125°, C4–C3–C14 120°, C3–C4–C5 120°, C4–C5–C6 121°, C5–C6–C7 120°, C5–C6–C13 118°, C7–C6–C13 122°, C6–C7–C8 111°, C7–C8–O9 120°, C7–C8–C10 118°, O9–C8–C10 122°, C8–C10–C11 120°, C10–C11–O12 125°, C6–C13–C14 122°, C3–C14–C13 119°

26
COc1ccc(CC(=O)/C=C\O)cc1
C 1.213 2.758 3.365
O 1.641 2.571 2.030
C 0.823 1.850 1.218
C 1.269 1.681 -0.095
C 0.506 0.966 -0.998
C -0.717 0.401 -0.622
C -1.524 -0.389 -1.621
C -0.779 -1.631 -2.053
O -0.390 -1.749 -3.221
C -0.523 -2.654 -1.061
C 0.149 -3.780 -1.400
O 0.617 -4.038 -2.611
C -1.145 0.574 0.686
C -0.389 1.294 1.613
H 1.982 3.352 3.845
H 0.263 3.294 3.403
H 1.111 1.804 3.884
H 2.213 2.120 -0.382
H 0.862 0.839 -2.013
H -2.473 -0.686 -1.174
H -1.728 0.197 -2.517
H -0.857 -2.519 -0.045
H 0.353 -4.566 -0.685
H 0.370 -3.254 -3.162
H -2.089 0.149 1.000
H -0.757 1.411 2.620

**C[Si](C)(C)/C(CC(N)=O)=N\O**

Angles: C1–Si2–C3 110°, C1–Si2–C4 112°, C1–Si2–C5 110°, C3–Si2–C4 111°, C3–Si2–C5 106°, C4–Si2–C5 108°, Si2–C5–C6 121°, Si2–C5–N10 125°, C6–C5–N10 114°, C5–C6–C7 111°, C6–C7–N8 114°, C6–C7–O9 123°, N8–C7–O9 123°, C5–N10–O11 111°

25
C[Si](C)(C)/C(CC(N)=O)=N\O
C -0.971 0.181 -2.574
Si -0.818 -0.018 -0.729
C -1.440 -1.700 -0.221
C -1.724 1.321 0.196
C 1.020 0.054 -0.215
C 1.638 -1.034 0.631
C 1.235 -0.881 2.092
N 1.641 0.286 2.654
O 0.617 -1.732 2.702
N 1.820 1.026 -0.463
O 1.175 2.049 -1.190
H -2.006 0.022 -2.881
H -0.354 -0.552 -3.098
H -0.663 1.174 -2.893
H -2.516 -1.765 -0.394
H -0.966 -2.490 -0.808
H -1.251 -1.908 0.833
H -1.329 2.304 -0.058
H -1.634 1.180 1.274
H -2.787 1.302 -0.054
H 2.725 -0.971 0.557
H 1.310 -2.019 0.312
H 2.035 1.013 2.085
H 1.353 0.489 3.593
H 1.889 2.669 -1.352